Computed geometry (isolated molecules, Å, at the energy minimum)

20
C5H10O3S2
H 3.350 -1.406 -0.782
H -3.259 2.848 -0.027
H 3.185 -3.172 -0.868
S 2.508 -2.401 1.247
S -3.091 0.868 -1.389
H 1.753 -2.145 -1.036
C 2.712 -2.251 -0.538
H 2.013 -0.674 2.741
C -1.336 0.990 -1.148
H -3.308 1.358 0.957
O 0.575 -0.512 1.333
C 0.361 0.150 0.196
C 1.953 -0.756 1.660
H -4.722 1.848 0.006
O 1.198 0.589 -0.550
H -0.846 0.574 -2.024
H -1.026 2.025 -1.019
O -0.958 0.245 0.026
C -3.636 1.829 0.034
H 2.574 -0.006 1.179
SMILES: CSCOC(=O)OCSC

23
C8H10O3S2
C -0.256 3.457 -0.018
C 0.342 2.429 0.758
O -0.462 -0.718 1.652
H 2.294 -2.457 -0.242
H 0.293 4.140 -0.647
S -2.171 2.275 1.186
H 0.684 0.594 2.774
O 1.654 -0.486 0.885
H -1.049 0.471 3.158
H 1.117 -3.701 -0.763
H -2.315 4.161 -0.346
S 1.189 -1.797 -2.213
C 0.604 -1.068 0.935
C -0.574 1.703 1.470
H -0.615 -2.019 -3.722
C -0.371 -2.503 -2.780
H -1.159 -2.299 -2.060
C -0.318 0.536 2.357
H -0.275 -3.574 -2.942
C -1.616 3.488 0.119
H 1.399 2.212 0.784
O 0.305 -2.205 0.295
C 1.299 -2.638 -0.640
SMILES: CSCOC(=O)OCc1cccs1

25
C7H13NO3Si
H 1.688 1.937 1.029
H 3.511 -1.524 -0.726
O -1.486 0.589 -1.600
C 0.319 -1.302 -0.924
H 2.174 -0.736 2.575
C -3.824 0.759 -0.441
C -1.776 -0.262 -0.802
O -2.965 -0.338 -0.165
H 3.208 0.001 -1.564
H -3.841 0.983 -1.504
C -3.403 1.956 0.299
H 1.854 -2.276 1.779
Si 1.521 -0.378 0.218
C 1.516 -1.243 1.868
O -1.037 -1.270 -0.390
N -3.076 2.887 0.900
H -4.810 0.455 -0.104
H -0.002 1.471 0.881
H 0.309 -0.896 -1.935
C 0.977 1.392 0.405
C 3.201 -0.487 -0.588
H 0.563 -2.362 -0.978
H 3.953 0.003 0.032
H 0.914 1.894 -0.560
H 0.512 -1.254 2.296
SMILES: C[Si](C)(C)COC(=O)OCC#N

27
C7H15ClO3Si
O -2.003 -1.290 -1.124
Cl -3.242 -2.731 -4.616
H 3.142 2.339 2.496
H -0.427 2.319 2.593
H -0.788 0.601 2.773
H 1.315 -1.522 1.893
H 2.525 -0.765 2.931
O -0.443 -0.170 -0.148
C 0.561 0.874 -0.154
H -1.771 -3.285 -2.868
C -2.117 -2.346 -3.290
H 3.430 2.013 0.789
H 2.235 3.219 1.269
H 1.291 0.658 -0.937
C 0.011 1.343 2.802
C 2.657 2.246 1.523
H 0.086 1.821 -0.417
O -1.004 0.389 -2.265
H -3.180 -0.579 -2.679
Si 1.341 0.923 1.567
H -3.702 -2.074 -1.863
C -2.852 -1.525 -2.255
H -1.286 -1.791 -3.712
H 2.860 -1.003 1.217
C 2.080 -0.747 1.935
C -1.132 -0.285 -1.277
H 0.412 1.367 3.817
SMILES: C[Si](C)(C)COC(=O)OCCCl

29
C7H17NO3Si
C -0.725 4.411 0.865
H -2.106 3.412 -0.239
N -2.089 4.199 0.396
H -1.949 -2.741 -1.053
C -1.148 -2.342 -1.678
H -0.368 -1.657 1.444
C 0.095 0.939 1.270
C 0.876 -4.142 -0.224
H 1.821 -4.181 0.319
H 1.343 -1.304 1.293
H 1.919 -2.321 -2.822
Si 0.493 -2.408 -0.799
O 0.353 0.751 2.429
H -0.003 4.604 0.064
H 0.729 3.360 2.070
C 0.400 -1.321 0.743
C 1.850 -1.751 -1.895
H -0.963 2.974 2.450
H -1.123 -2.925 -2.600
H -2.413 5.002 -0.123
C -0.265 3.211 1.650
H 2.819 -1.805 -1.397
H 1.663 -0.708 -2.153
H 0.095 -4.523 0.434
H -1.404 -1.314 -1.935
H -0.714 5.271 1.535
O -0.224 2.112 0.722
H 0.954 -4.821 -1.074
O 0.082 0.020 0.306
SMILES: C[Si](C)(C)COC(=O)OCCN

34
C12H17FO3Si
H -1.629 3.329 2.813
H -4.512 2.014 2.889
C 1.392 -0.949 -2.576
C -1.995 0.101 0.469
C 3.426 -3.194 -0.289
C -3.222 2.842 -0.030
C -1.290 2.421 2.313
C 2.511 -1.484 -1.735
H -3.769 0.439 3.152
Si -2.657 1.664 1.299
H -4.879 0.678 1.802
C 3.685 -0.745 -1.587
H -0.441 2.681 1.680
H 1.475 -3.273 -1.177
C 2.390 -2.707 -1.078
O -0.930 0.502 -0.423
C -4.085 1.146 2.384
H -3.611 3.764 0.402
H -0.938 1.729 3.079
H -1.602 -0.616 1.193
H 0.740 -1.748 -2.920
H 3.784 0.206 -2.092
H 1.776 -0.394 -3.427
C 4.574 -2.434 -0.166
O 0.603 0.023 -1.858
H 5.644 -0.656 -0.675
H 3.353 -4.141 0.224
H -2.763 -0.420 -0.106
C -0.335 -0.499 -1.065
O -0.601 -1.668 -0.957
H -2.392 3.101 -0.688
C 4.728 -1.214 -0.799
F 5.579 -2.898 0.593
H -4.010 2.401 -0.642
SMILES: C[Si](C)(C)COC(=O)OCc1ccc(F)cc1